Bond lengths and angles (calculated, gas phase, atoms numbered as in the SMILES, hydrogens last)

CCOC1(C(=O)c2cc(S)n(/C=N\c3ccccc3)n2)CCCC1:

bond	length (Å)
C1-C2	1.509
C2-O3	1.421
O3-C4	1.412
C4-C5	1.526
C5=O6	1.214
C5-C7	1.491
C7:C8	1.415
C8:C9	1.366
C9-S10	1.752
C9:N11	1.386
N11-C12	1.409
C12=N13	1.260
N13-C14	1.410
C14:C15	1.393
C15:C16	1.389
C16:C17	1.391
C17:C18	1.391
C18:C19	1.390
N11:N20	1.346
C4-C21	1.534
C21-C22	1.535
C22-C23	1.547
C23-C24	1.538
C24-C4	1.531
N20:C7	1.328
C19:C14	1.392

angle	value (degrees)
C1-C2-O3	107.4
C2-O3-C4	116.4
O3-C4-C5	109.0
O3-C4-C21	112.0
O3-C4-C24	105.0
C5-C4-C21	115.6
C5-C4-C24	113.2
C21-C4-C24	101.4
C4-C5-O6	121.4
C4-C5-C7	121.9
O6-C5-C7	116.7
C5-C7-C8	123.2
C5-C7-N20	125.1
C8-C7-N20	111.7

O[C@H]1CCC[C@H](C2CC2)O1:

bond	length (Å)
O1-C2	1.411
C2-C3	1.516
C3-C4	1.523
C4-C5	1.524
C5-C6	1.519
C6-C7	1.495
C7-C8	1.498
C8-C9	1.504
C6-O10	1.434
O10-C2	1.407
C9-C7	1.502

angle	value (degrees)
O1-C2-C3	107.4
O1-C2-O10	111.4
C3-C2-O10	112.5
C2-C3-C4	110.8
C3-C4-C5	109.3
C4-C5-C6	110.4
C5-C6-C7	112.8
C5-C6-O10	110.6
C7-C6-O10	106.8
C6-C7-C8	119.3
C6-C7-C9	118.4
C8-C7-C9	60.2
C7-C8-C9	60.0
C8-C9-C7	59.8

C=CC/C=N\C(=O)COC:

bond	length (Å)
C1=C2	1.332
C2-C3	1.503
C3-C4	1.504
C4=N5	1.268
N5-C6	1.395
C6=O7	1.208
C6-C8	1.527
C8-O9	1.403
O9-C10	1.417

angle	value (degrees)
C1-C2-C3	123.7
C2-C3-C4	109.9
C3-C4-N5	127.2
C4-N5-C6	122.1
N5-C6-O7	123.3
N5-C6-C8	115.8
O7-C6-C8	120.7
C6-C8-O9	114.9
C8-O9-C10	113.0